## Calculated reaction enthalpies from bond strengths (isolated molecules, 298.15 K, bond dissociation enthalpies in kJ/mol, ±2 kJ/mol)

O=CC(S)c1ccoc1 + water, O → O=C(O)C(S)c1ccoc1 + hydrogen, [H][H]
Broken: C-H in O=CC(S)c1ccoc1 379, O-H in water, O 496
Formed: C-O in O=C(O)C(S)c1ccoc1 456, H-H in hydrogen, [H][H] 435
ΔH = 875 - 891 = -16 kJ/mol

O=CC1(B(O)O)CS1 + water, O → formic acid, O=CO + OB(O)C1CS1
Broken: C-C in O=CC1(B(O)O)CS1 315, O-H in water, O 496
Formed: C-O in formic acid, O=CO 457, C-H in OB(O)C1CS1 398
ΔH = 811 - 855 = -44 kJ/mol